Calculated reaction enthalpies from bond strengths (isolated molecules, 298.15 K, bond dissociation enthalpies in kJ/mol, ±1.9 kJ/mol)

CCC(F)Cl + BrBr → CCBr + FC(Cl)Br: ΔH 9.3 kJ/mol
  broken: C-C in CCC(F)Cl 385.6, Br-Br in BrBr 192.5
  formed: C-Br in CCBr 296.5, C-Br in FC(Cl)Br 272.3

C=Cc1cocc1Cl + N → NCl + C=Cc1ccoc1: ΔH 108.5 kJ/mol
  broken: Cl-C in C=Cc1cocc1Cl 417.8, N-H in N 448.6
  formed: Cl-N in NCl 256.4, C-H in C=Cc1ccoc1 501.5